Reaction energies, computed (gas phase, 298.15 K, ±0.03 eV)

reaction,type,reaction enthalpy (eV),ΔG (eV)
CCNS(=O)(=O)Cc1ccccc1 + O[N+](=O)[O-] (nitric acid) ⇌ CCNS(=O)(=O)Cc1ccccc1[N+](=O)[O-] + O (water),nitration of the aromatic ring with nitric acid,-1.238,-1.145
CCNS(=O)(=O)Cc1ccccc1 + C (methane) ⇌ CCNS(C)(=O)=O + Cc1ccccc1 (toluene),exchange of groups with methane,0.190,0.044
CCNS(=O)(=O)Cc1ccccc1 + ClCl (chlorine) ⇌ CCNS(=O)(=O)Cc1ccc(Cl)cc1 + Cl (hydrogen chloride),chlorination of the aromatic ring,-1.240,-1.215
CCNS(=O)(=O)Cc1ccccc1 + ClCl (chlorine) ⇌ CC(Cl)NS(=O)(=O)Cc1ccccc1 + Cl (hydrogen chloride),chlorination of a saturated carbon,-1.352,-1.307
CCNS(C)(=O)=O + C (methane) ⇌ CC (ethane) + CNS(C)(=O)=O,exchange of groups with methane,0.207,0.160
CCNS(C)(=O)=O + ClCl (chlorine) ⇌ CC(Cl)NS(C)(=O)=O + Cl (hydrogen chloride),chlorination of a saturated carbon,-1.431,-1.392
CCNS(C)(=O)=O + ClCl (chlorine) ⇌ CCNS(=O)(=O)CCl + Cl (hydrogen chloride),chlorination of a saturated carbon,-1.032,-1.011